Computed bond strengths (isolated molecules, 298.15 K, some bonds left out, ±2 kJ/mol)

COC1CC(NC(C)=O)C(=O)O1

| bond | radicals formed | bond dissociation enthalpy (kJ/mol) |
| --- | --- | --- |
| C-O | methyl radical, [CH3] + CC(=O)NC1CC([O])OC1=O | 357.4 |
| C-O | methoxy radical, C[O] + CC(=O)NC1C[CH]OC1=O | 387.1 |
| C-N | COC1C[CH]C(=O)O1 + CC([NH])=O | 381.3 |
| C-N | COC1CC([NH])C(=O)O1 + acetyl radical, C[C]=O | 403.6 |
| C-C | COC1CC(N[C]=O)C(=O)O1 + methyl radical, [CH3] | 374.7 |
| C-H | [CH2]OC1CC(NC(C)=O)C(=O)O1 + hydrogen atom, [H] | 411.3 |
| C-H | CO[C]1CC(NC(C)=O)C(=O)O1 + hydrogen atom, [H] | 412.3 |
| C-H | COC1[CH]C(NC(C)=O)C(=O)O1 + hydrogen atom, [H] | 432.3 |
| C-H | COC1C[C](NC(C)=O)C(=O)O1 + hydrogen atom, [H] | 352.7 |
| N-H | COC1CC([N]C(C)=O)C(=O)O1 + hydrogen atom, [H] | 450.7 |
| C-H | [CH2]C(=O)NC1CC(OC)OC1=O + hydrogen atom, [H] | 411.7 |

C=CC(OC=CP(C)C)S(C)=O

| bond | radicals formed | bond dissociation enthalpy (kJ/mol) |
| --- | --- | --- |
| C-C | vinyl radical, [CH]=C + CP(C)C=CO[CH]S(C)=O | 417.5 |
| C-O | C=C[CH]S(C)=O + CP(C)C=C[O] | 188.0 |
| C-P | [CH]=COC(C=C)S(C)=O + C[P]C | 370.6 |
| C-P | C=CC(OC=C[P]C)S(C)=O + methyl radical, [CH3] | 295.4 |
| C-S | C=C[CH]OC=CP(C)C + C[S]=O | 150.7 |
| C-S | C=CC(OC=CP(C)C)[S]=O + methyl radical, [CH3] | 230.8 |
| C-H | [CH]=CC(OC=CP(C)C)S(C)=O + hydrogen atom, [H] | 470.5 |
| C-H | C=[C]C(OC=CP(C)C)S(C)=O + hydrogen atom, [H] | 463.4 |
| C-H | C=C[C](OC=CP(C)C)S(C)=O + hydrogen atom, [H] | 351.4 |
| C-H | C=CC(O[C]=CP(C)C)S(C)=O + hydrogen atom, [H] | 454.2 |
| C-H | C=CC(OC=[C]P(C)C)S(C)=O + hydrogen atom, [H] | 423.7 |
| C-H | [CH2]P(C)C=COC(C=C)S(C)=O + hydrogen atom, [H] | 411.3 |
| C-H | [CH2]S(=O)C(C=C)OC=CP(C)C + hydrogen atom, [H] | 424.3 |

C#Cc1nc(Cc2ccccc2)c[nH]1

| bond | radicals formed | bond dissociation enthalpy (kJ/mol) |
| --- | --- | --- |
| C-C | [C]#C + [c]1nc(Cc2ccccc2)c[nH]1 | 594.9 |
| C-C | C#Cc1n[c]c[nH]1 + benzyl radical, [CH2]c1ccccc1 | 405.7 |
| C-C | C#Cc1nc([CH2])c[nH]1 + phenyl radical, [c]1ccccc1 | 385.1 |
| C-H | [C]#Cc1nc(Cc2ccccc2)c[nH]1 + hydrogen atom, [H] | 527.5 |
| C-H | C#Cc1nc([CH]c2ccccc2)c[nH]1 + hydrogen atom, [H] | 338.8 |
| C-H | C#Cc1nc(Cc2[c]cccc2)c[nH]1 + hydrogen atom, [H] | 469.9 |
| C-H | C#Cc1nc(Cc2c[c]ccc2)c[nH]1 + hydrogen atom, [H] | 470.1 |
| C-H | C#Cc1nc(Cc2cc[c]cc2)c[nH]1 + hydrogen atom, [H] | 471.8 |
| C-H | C#Cc1nc(Cc2ccccc2)[c][nH]1 + hydrogen atom, [H] | 503.7 |
| N-H | C#CC1=NC(Cc2ccccc2)=C[N]1 + hydrogen atom, [H] | 379.9 |

CC(C)(C)c1oc(C2CC2)cc1C(F)(F)F

| bond | radicals formed | bond dissociation enthalpy (kJ/mol) |
| --- | --- | --- |
| C-C | methyl radical, [CH3] + C[C](C)c1oc(C2CC2)cc1C(F)(F)F | 299.8 |
| C-C | tert-butyl radical, C[C](C)C + FC(F)(F)c1[c]oc(C2CC2)c1 | 454.6 |
| C-C | CC(C)(C)c1o[c]cc1C(F)(F)F + [CH]1CC1 | 513.7 |
| C-C | CC(C)(C)c1[c]cc(C2CC2)o1 + F[C](F)F | 480.1 |
| C-F | CC(C)(C)c1oc(C2CC2)cc1[C](F)F + fluorine atom, [F] | 508.1 |
| C-H | [CH2]C(C)(C)c1oc(C2CC2)cc1C(F)(F)F + hydrogen atom, [H] | 427.4 |
| C-H | CC(C)(C)c1oc([C]2CC2)cc1C(F)(F)F + hydrogen atom, [H] | 405.0 |
| C-H | CC(C)(C)c1oc(C2[CH]C2)cc1C(F)(F)F + hydrogen atom, [H] | 455.2 |
| C-H | CC(C)(C)c1oc(C2CC2)[c]c1C(F)(F)F + hydrogen atom, [H] | 506.7 |

CSN1CC(N(C)C)CC1=O

| bond | radicals formed | bond dissociation enthalpy (kJ/mol) |
| --- | --- | --- |
| C-S | methyl radical, [CH3] + CN(C)C1CC(=O)N([S])C1 | 269.4 |
| N-S | C[S] + CN(C)C1C[N]C(=O)C1 | 303.1 |
| C-N | CSN1C[CH]CC1=O + C[N]C | 329.7 |
| C-N | C[N]C1CC(=O)N(SC)C1 + methyl radical, [CH3] | 330.4 |
| C-H | [CH2]SN1CC(N(C)C)CC1=O + hydrogen atom, [H] | 399.5 |
| C-H | CSN1[CH]C(N(C)C)CC1=O + hydrogen atom, [H] | 396.4 |
| C-H | CSN1C[C](N(C)C)CC1=O + hydrogen atom, [H] | 382.1 |
| C-H | [CH2]N(C)C1CC(=O)N(SC)C1 + hydrogen atom, [H] | 391.2 |
| C-H | CSN1CC(N(C)C)[CH]C1=O + hydrogen atom, [H] | 406.1 |

C=COC(=O)COC(F)(F)F

| bond | radicals formed | bond dissociation enthalpy (kJ/mol) |
| --- | --- | --- |
| C-O | vinyl radical, [CH]=C + [O]C(=O)COC(F)(F)F | 428.9 |
| C-O | C=C[O] + O=[C]COC(F)(F)F | 317.2 |
| C-C | C=CO[C]=O + [CH2]OC(F)(F)F | 373.1 |
| C-O | [CH2]C(=O)OC=C + [O]C(F)(F)F | 373.8 |
| C-O | C=COC(=O)C[O] + F[C](F)F | 434.2 |
| C-F | C=COC(=O)CO[C](F)F + fluorine atom, [F] | 533.5 |
| C-H | [CH]=COC(=O)COC(F)(F)F + hydrogen atom, [H] | 478.1 |
| C-H | C=[C]OC(=O)COC(F)(F)F + hydrogen atom, [H] | 475.2 |
| C-H | C=COC(=O)[CH]OC(F)(F)F + hydrogen atom, [H] | 386.1 |

CC(=O)NCNS(=O)(=O)c1cccc(S)c1

| bond | radicals formed | bond dissociation enthalpy (kJ/mol) |
| --- | --- | --- |
| C-C | methyl radical, [CH3] + O=[C]NCNS(=O)(=O)c1cccc(S)c1 | 382.2 |
| C-N | acetyl radical, C[C]=O + [NH]CNS(=O)(=O)c1cccc(S)c1 | 423.1 |
| C-N | CC([NH])=O + [CH2]NS(=O)(=O)c1cccc(S)c1 | 403.6 |
| C-N | [CH2]NC(C)=O + [NH]S(=O)(=O)c1cccc(S)c1 | 381.2 |
| N-S | CC(=O)NC[NH] + O=[S](=O)c1cccc(S)c1 | 326.5 |
| C-S | CC(=O)NCN[S](=O)=O + Sc1c[c]ccc1 | 360.8 |
| C-S | CC(=O)NCNS(=O)(=O)c1c[c]ccc1 + sulfanyl radical, [SH] | 368.8 |
| C-H | [CH2]C(=O)NCNS(=O)(=O)c1cccc(S)c1 + hydrogen atom, [H] | 412.4 |
| N-H | CC(=O)[N]CNS(=O)(=O)c1cccc(S)c1 + hydrogen atom, [H] | 456.6 |
| C-H | CC(=O)N[CH]NS(=O)(=O)c1cccc(S)c1 + hydrogen atom, [H] | 397.9 |
| N-H | CC(=O)NC[N]S(=O)(=O)c1cccc(S)c1 + hydrogen atom, [H] | 446.7 |
| C-H | CC(=O)NCNS(=O)(=O)c1[c]ccc(S)c1 + hydrogen atom, [H] | 481.5 |
| C-H | CC(=O)NCNS(=O)(=O)c1c[c]cc(S)c1 + hydrogen atom, [H] | 474.3 |
| C-H | CC(=O)NCNS(=O)(=O)c1cc[c]c(S)c1 + hydrogen atom, [H] | 474.6 |
| S-H | CC(=O)NCNS(=O)(=O)c1cccc([S])c1 + hydrogen atom, [H] | 341.0 |
| C-H | CC(=O)NCNS(=O)(=O)c1[c]c(S)ccc1 + hydrogen atom, [H] | 478.8 |

C=C(C)COP(=O)(O)O

| bond | radicals formed | bond dissociation enthalpy (kJ/mol) |
| --- | --- | --- |
| C-C | C=[C]COP(=O)(O)O + methyl radical, [CH3] | 426.6 |
| C-C | C=[C]C + [CH2]OP(=O)(O)O | 414.5 |
| C-O | [CH2]C(=C)C + [O]P(=O)(O)O | 334.0 |
| O-P | C=C(C)C[O] + O=[P](O)O | 472.6 |
| O-P | C=C(C)CO[P](=O)O + hydroxyl radical, [OH] | 518.3 |
| C-H | [CH]=C(C)COP(=O)(O)O + hydrogen atom, [H] | 469.2 |
| C-H | [CH2]C(=C)COP(=O)(O)O + hydrogen atom, [H] | 375.1 |
| C-H | C=C(C)[CH]OP(=O)(O)O + hydrogen atom, [H] | 358.5 |
| O-H | C=C(C)COP([O])(=O)O + hydrogen atom, [H] | 478.6 |